Calculated positions (Å) and forces (eV/Å, ±0.009), a distorted molecule. Atoms in the order of the SMILES, hydrogens last

# C[Si](C)(C)CO

Energy above the relaxed shape: 6.994 eV

18
positions, forces
C 1.048 1.552 -0.237 0.638 4.519 -2.667
Si -0.005 0.114 0.058 4.693 -1.959 6.100
C -0.387 0.195 1.971 -13.895 -2.494 -8.678
C 1.151 -1.440 0.092 1.393 -0.771 -0.848
C -1.458 -0.161 -0.807 15.825 -16.930 -5.490
O -0.820 -0.377 -2.294 -5.728 0.953 0.204
H 0.470 2.624 -0.249 0.923 -2.478 0.480
H 1.980 1.766 0.443 -1.751 -0.901 -1.495
H 1.290 1.578 -1.408 0.278 -0.287 2.440
H 0.310 0.307 2.489 10.781 1.773 7.999
H -1.180 0.989 2.104 1.017 -0.335 0.201
H -1.022 -0.744 2.284 1.500 1.412 -0.549
H 1.587 -1.527 -0.925 -0.542 -0.329 0.096
H 2.132 -1.542 0.660 -1.257 1.199 0.009
H 0.718 -2.429 0.360 -0.407 0.715 -0.476
H -1.870 -1.021 -0.641 -2.629 -4.615 1.334
H -1.900 0.493 -0.780 -15.047 20.815 0.129
H -1.806 -0.327 -2.774 4.211 -0.285 1.214